## Calculated geometry (gas phase, Å, at the energy minimum)

33
C11H12N6O3S
C 2.6237 1.6031 -0.2702
C -1.1812 -4.1346 1.7534
H -1.5290 -5.1275 1.5110
C -2.2298 1.3250 -1.1123
C -1.0663 -3.2016 0.8039
N 0.7412 -0.2997 2.3646
N 2.8268 0.3415 -0.6571
H -1.4545 -0.1139 -2.5246
C 0.3235 0.6818 1.5741
S 0.3436 2.0532 -1.6279
C -0.9147 1.6509 -0.4039
O -0.0820 3.2311 -2.3022
H 0.6933 -2.3280 2.6869
H -2.4504 2.0586 -1.8869
C -2.1871 -0.0622 -1.7219
C -0.4985 0.5037 0.4615
H 0.6650 1.6797 1.8296
H -0.9452 -3.9302 2.7886
N 1.6817 2.4760 -0.7826
N 3.8433 -0.1564 0.0842
H -1.0084 2.5700 0.1767
N 3.4748 1.9188 0.6727
H 2.3423 -0.1950 -1.3569
O -1.8722 -1.0757 -0.7600
C -0.5778 -1.8384 1.0385
C 0.3084 -1.5283 2.0670
C -0.9826 -0.7815 0.2087
H 1.7392 3.4282 -0.4550
N 4.2229 0.7918 0.8603
O 0.6939 0.8596 -2.3346
H -3.1627 -0.3388 -2.1111
H -3.0214 1.3732 -0.3639
H -1.3597 -3.4344 -0.2108

Structure: C=Cc1cncc2c1OCC[C@@H]2S(=O)(=O)Nc1nnn[nH]1